Isomers, computed (gas phase, 298.15 K)

C5H6F3NO2S (±0.2 kcal/mol)

isomer: ΔH relative to the lowest isomer listed (kcal/mol)
C[S@@](=O)[C@](O)(C#N)CC(F)(F)F: 1.7
C[S@@](=O)[C@@](O)(C#N)CC(F)(F)F: 0.0

C11H11BrN2O (±0.7 kcal/mol)

CN(Cc1ccc(C#N)cc1)C(=O)CBr: 16.0
CN(CBr)C(=O)Cc1ccc(C#N)cc1: 12.2
CC(=O)N[C@@H](Br)Cc1ccc(C#N)cc1: 3.1
N#Cc1ccc(CC[C@@H](Br)C(N)=O)cc1: 0.7
NCc1c(Br)cc2cc(N)ccc2c1O: 0.0

C15H19NO4S (±0.3 kcal/mol)

O=C(CCO[C@@H]1CCSO1)O[C@@H]1CCc2cccnc2C1: 1.4
O=C(CCO[C@@H]1CCSO1)O[C@H]1CCc2cccnc2C1: 0.0

C17H27NO3S (±0.3 kcal/mol)

COC(=O)C1(SCC(=O)[C@@H]2CC[C@@H]3CNCC[C@@H]3C2)CCC1: 3.8
COC(=O)C1(SCC(=O)[C@@H]2CC[C@H]3CNCC[C@H]3C2)CCC1: 0.5
COC(=O)C1(SCC(=O)[C@@H]2CC[C@H]3CNCC[C@@H]3C2)CCC1: 0.5
COC(=O)C1(SCC(=O)[C@@H]2CC[C@@H]3CNCC[C@H]3C2)CCC1: 0.0

C6H14N2O2S (±0.5 kcal/mol)

CSCOC(=O)[C@@H](N)N(C)C: 19.5
C[S@@](=O)NC(=O)NC(C)(C)C: 2.3
N[C@@H]1CCC[C@H](S(N)(=O)=O)C1: 0.0

C4H7NSi (±0.16 kcal/mol)

N#C/C=C/C[SiH3]: 0.9
N#C/C=C\C[SiH3]: 0.0

C12H9N7O2 (±0.9 kcal/mol)

O=C(Nc1ncc[nH]1)c1ccc(/C=N/O)c2nnncc12: 12.6
O=C(Cc1nn[nH]c1C(=O)c1nnn[nH]1)c1ccccc1: 0.0

C12H19N3S (±0.7 kcal/mol)

c1[nH]nc2c1SCCC[C@@H]1CCNCC[C@H]21: 7.1
CN(c1ccncc1)[C@@H]1CCSC[C@@H]1CN: 0.0